Relaxed molecules, computed positions (Å). Atoms in the order of the SMILES, hydrogens last

atom	x (Å)	y (Å)	z (Å)
O1	2.397	0.913	3.181
C2	1.707	0.317	2.415
O3	1.161	-0.886	2.666
C4	0.302	-1.299	1.594
C5	0.789	-0.521	0.369
C6	-0.203	-0.362	-0.751
C7	-1.344	-1.153	-0.839
C8	-2.203	-0.982	-1.918
N9	-2.006	-0.093	-2.892
C10	-0.910	0.663	-2.801
C11	0.012	0.567	-1.767
C12	1.329	0.763	0.996
N13	0.267	1.811	1.105
O14	-0.726	1.511	1.752
O15	0.455	2.866	0.528
H16	-0.721	-1.043	1.855
H17	0.411	-2.374	1.487
H18	1.671	-1.038	-0.022
H19	-1.577	-1.896	-0.089
H20	-3.095	-1.590	-2.000
H21	-0.761	1.383	-3.594
H22	0.876	1.218	-1.759
H23	2.166	1.225	0.490

Bonds of each atom but hydrogen, with their lengths:
O1: C2 1.191
C2: O1 1.191, O3 1.345, C12 1.535
O3: C2 1.345, C4 1.434
C4: O3 1.434, C5 1.531, H16 1.086, H17 1.086
C5: C4 1.531, C6 1.505, C12 1.528, H18 1.095
C6: C5 1.505, C7 1.391, C11 1.393
C7: C6 1.391, C8 1.390, H19 1.081
C8: C7 1.390, N9 1.333, H20 1.083
N9: C8 1.333, C10 1.335
C10: N9 1.335, C11 1.389, H21 1.081
C11: C6 1.393, C10 1.389, H22 1.082
C12: C2 1.535, C5 1.528, N13 1.496, H23 1.082
N13: C12 1.496, O14 1.223, O15 1.217
O14: N13 1.223
O15: N13 1.217

Double bonds: O1=C2, N13=O14
Aromatic bonds: C6:C7, C6:C11, C7:C8, C8:N9, N9:C10, C10:C11

SMILES: O=C1OC[C@@H](c2ccncc2)[C@H]1[N+](=O)[O-]

atom	x (Å)	y (Å)	z (Å)
C1	1.608	-2.278	-0.431
C2	1.719	-0.757	-0.495
C3	3.193	-0.363	-0.407
C4	1.138	-0.269	-1.821
C5	0.977	-0.068	0.649
C6	1.261	-0.420	2.126
C7	-0.222	-0.121	2.424
C8	-0.528	-0.347	0.923
C9	-1.576	0.472	0.238
C10	-2.585	-0.135	-0.508
C11	-3.557	0.614	-1.163
C12	-3.519	1.997	-1.068
Cl13	-4.724	2.944	-1.875
C14	-2.529	2.633	-0.330
C15	-1.567	1.867	0.316
H16	0.572	-2.611	-0.498
H17	2.034	-2.675	0.490
H18	2.151	-2.723	-1.265
H19	3.310	0.720	-0.476
H20	3.628	-0.690	0.539
H21	3.765	-0.818	-1.217
H22	0.087	-0.544	-1.917
H23	1.206	0.817	-1.901
H24	1.681	-0.705	-2.663
H25	1.098	1.013	0.526
H26	1.477	-1.481	2.250
H27	2.016	0.160	2.651
H28	-0.367	0.925	2.694
H29	-0.745	-0.751	3.140
H30	-0.735	-1.406	0.761
H31	-2.614	-1.215	-0.581
H32	-4.335	0.134	-1.738
H33	-2.515	3.711	-0.265
H34	-0.799	2.370	0.887

Bonds of each atom but hydrogen, with their lengths:
C1: C2 1.526, H16 1.090, H17 1.090, H18 1.090
C2: C1 1.526, C3 1.528, C4 1.528, C5 1.528
C3: C2 1.528, H19 1.091, H20 1.091, H21 1.091
C4: C2 1.528, H22 1.091, H23 1.091, H24 1.093
C5: C2 1.528, C6 1.545, C8 1.555, H25 1.095
C6: C5 1.545, C7 1.542, H26 1.090, H27 1.087
C7: C6 1.542, C8 1.548, H28 1.090, H29 1.088
C8: C5 1.555, C7 1.548, C9 1.496, H30 1.091
C9: C8 1.496, C10 1.394, C15 1.397
C10: C9 1.394, C11 1.391, H31 1.083
C11: C10 1.391, C12 1.387, H32 1.080
C12: C11 1.387, Cl13 1.732, C14 1.389
Cl13: C12 1.732
C14: C12 1.389, C15 1.389, H33 1.080
C15: C9 1.397, C14 1.389, H34 1.081

Aromatic bonds: C9:C10, C9:C15, C10:C11, C11:C12, C12:C14, C14:C15

SMILES: CC(C)(C)[C@@H]1CC[C@H]1c1ccc(Cl)cc1

atom	x (Å)	y (Å)	z (Å)
C1	0.482	4.360	0.749
C2	0.437	2.893	0.434
C3	-0.704	2.315	-0.118
C4	-0.757	0.951	-0.379
C5	0.339	0.138	-0.091
C6	0.332	-1.322	-0.349
O7	1.299	-2.020	-0.109
C8	-0.919	-1.950	-0.940
C9	-0.738	-3.440	-1.089
O10	-0.746	-4.005	-2.151
C11	-0.519	-4.256	0.192
F12	-0.990	-3.564	1.263
F13	-1.210	-5.409	0.112
C14	1.489	0.713	0.458
C15	1.532	2.072	0.715
H16	1.479	4.764	0.584
H17	-0.222	4.917	0.136
H18	0.226	4.533	1.794
H19	-1.558	2.937	-0.350
H20	-1.655	0.530	-0.810
H21	-1.125	-1.528	-1.923
H22	-1.769	-1.741	-0.287
H23	0.536	-4.472	0.350
H24	2.334	0.075	0.671
H25	2.427	2.508	1.139

Bonds of each atom but hydrogen, with their lengths:
C1: C2 1.501, H16 1.088, H17 1.087, H18 1.090
C2: C1 1.501, C3 1.393, C15 1.397
C3: C2 1.393, C4 1.390, H19 1.082
C4: C3 1.390, C5 1.395, H20 1.081
C5: C4 1.395, C6 1.483, C14 1.398
C6: C5 1.483, O7 1.217, C8 1.519
O7: C6 1.217
C8: C6 1.519, C9 1.508, H21 1.089, H22 1.092
C9: C8 1.508, O10 1.203, C11 1.535
O10: C9 1.203
C11: C9 1.535, F12 1.359, F13 1.347, H23 1.088
F12: C11 1.359
F13: C11 1.347
C14: C5 1.398, C15 1.384, H24 1.080
C15: C2 1.397, C14 1.384, H25 1.082

Double bonds: C6=O7, C9=O10
Aromatic bonds: C2:C3, C2:C15, C3:C4, C4:C5, C5:C14, C14:C15

SMILES: Cc1ccc(C(=O)CC(=O)C(F)F)cc1

atom	x (Å)	y (Å)	z (Å)
C1	-0.210	-4.395	-0.261
C2	0.510	-3.181	0.308
C3	-0.177	-1.874	-0.054
C4	-0.200	-1.493	-1.535
C5	-0.368	0.028	-1.523
C6	0.544	0.490	-0.381
C7	0.255	1.841	0.202
C8	-0.932	2.065	0.904
C9	-1.227	3.314	1.436
C10	-0.314	4.339	1.258
F11	-0.594	5.549	1.769
C12	0.871	4.157	0.574
C13	1.147	2.898	0.050
C14	0.457	-0.665	0.624
O15	0.834	-0.625	1.768
H16	0.290	-5.318	0.025
H17	-0.246	-4.361	-1.350
H18	-1.236	-4.442	0.104
H19	0.571	-3.249	1.395
H20	1.538	-3.150	-0.061
H21	-1.210	-1.901	0.318
H22	-0.985	-2.000	-2.093
H23	0.758	-1.759	-1.991
H24	-1.403	0.289	-1.288
H25	-0.116	0.499	-2.472
H26	1.581	0.473	-0.739
H27	-1.633	1.255	1.049
H28	-2.139	3.495	1.984
H29	1.559	4.983	0.463
H30	2.076	2.738	-0.483

Bonds of each atom but hydrogen, with their lengths:
C1: C2 1.522, H16 1.088, H17 1.090, H18 1.090
C2: C1 1.522, C3 1.520, H19 1.091, H20 1.093
C3: C2 1.520, C4 1.529, C14 1.524, H21 1.098
C4: C3 1.529, C5 1.530, H22 1.088, H23 1.094
C5: C4 1.530, C6 1.533, H24 1.093, H25 1.089
C6: C5 1.533, C7 1.500, C14 1.533, H26 1.097
C7: C6 1.500, C8 1.397, C13 1.391
C8: C7 1.397, C9 1.389, H27 1.081
C9: C8 1.389, C10 1.384, H28 1.079
C10: C9 1.384, F11 1.343, C12 1.380
F11: C10 1.343
C12: C10 1.380, C13 1.391, H29 1.081
C13: C7 1.391, C12 1.391, H30 1.083
C14: C3 1.524, C6 1.533, O15 1.205
O15: C14 1.205

Double bond: C14=O15
Aromatic bonds: C7:C8, C7:C13, C8:C9, C9:C10, C10:C12, C12:C13

SMILES: CC[C@@H]1CC[C@@H](c2ccc(F)cc2)C1=O

atom	x (Å)	y (Å)	z (Å)
C1	0.390	3.326	1.400
C2	1.164	2.278	1.114
C3	0.968	0.900	1.670
C4	0.773	-0.184	0.606
C5	-0.552	-0.108	-0.145
O6	-1.560	-0.090	0.849
O7	-0.650	1.054	-0.938
C8	-0.778	-1.276	-1.116
C9	-0.848	-2.624	-0.409
C10	0.247	-1.311	-2.242
H11	0.586	4.302	0.979
H12	-0.455	3.228	2.070
H13	2.000	2.409	0.433
H14	1.859	0.636	2.247
H15	0.123	0.895	2.357
H16	0.829	-1.157	1.096
H17	1.581	-0.139	-0.125
H18	-2.396	0.026	0.388
H19	-0.459	1.812	-0.375
H20	-1.758	-1.069	-1.561
H21	-1.180	-3.390	-1.108
H22	0.134	-2.927	-0.040
H23	-1.537	-2.603	0.433
H24	0.310	-0.351	-2.749
H25	-0.030	-2.072	-2.972
H26	1.237	-1.569	-1.863

Bonds of each atom but hydrogen, with their lengths:
C1: C2 1.334, H11 1.081, H12 1.083
C2: C1 1.334, C3 1.499, H13 1.086
C3: C2 1.499, C4 1.531, H14 1.094, H15 1.089
C4: C3 1.531, C5 1.525, H16 1.091, H17 1.091
C5: C4 1.525, O6 1.416, O7 1.410, C8 1.536
O6: C5 1.416, H18 0.962
O7: C5 1.410, H19 0.963
C8: C5 1.536, C9 1.524, C10 1.523, H20 1.096
C9: C8 1.524, H21 1.089, H22 1.092, H23 1.088
C10: C8 1.523, H24 1.087, H25 1.090, H26 1.091

Double bond: C1=C2

SMILES: C=CCCC(O)(O)C(C)C

atom	x (Å)	y (Å)	z (Å)
C1	0.582	-2.740	-2.656
C2	0.616	-1.779	-1.724
C3	1.161	-0.457	-1.987
C4	1.237	0.557	-1.115
C5	0.755	0.526	0.304
O6	1.620	1.353	1.049
C7	1.450	1.330	2.396
C8	0.574	0.611	3.098
C9	-0.673	1.066	0.342
O10	-0.973	2.224	0.406
O11	-1.547	0.054	0.231
C12	-2.917	0.466	0.143
H13	0.959	-2.563	-3.654
H14	0.175	-3.717	-2.442
H15	0.214	-1.983	-0.741
H16	1.536	-0.289	-2.990
H17	1.644	1.512	-1.422
H18	0.757	-0.487	0.708
H19	2.151	2.001	2.868
H20	-0.147	-0.061	2.657
H21	0.579	0.711	4.170
H22	-3.205	1.003	1.043
H23	-3.059	1.112	-0.720
H24	-3.490	-0.448	0.038

Bonds of each atom but hydrogen, with their lengths:
C1: C2 1.339, H13 1.081, H14 1.080
C2: C1 1.339, C3 1.454, H15 1.081
C3: C2 1.454, C4 1.340, H16 1.084
C4: C3 1.340, C5 1.499, H17 1.083
C5: C4 1.499, O6 1.410, C9 1.527, H18 1.091
O6: C5 1.410, C7 1.358
C7: O6 1.358, C8 1.333, H19 1.079
C8: C7 1.333, H20 1.080, H21 1.077
C9: C5 1.527, O10 1.198, O11 1.342
O10: C9 1.198
O11: C9 1.342, C12 1.433
C12: O11 1.433, H22 1.087, H23 1.087, H24 1.084

Double bonds: C1=C2, C3=C4, C7=C8, C9=O10

SMILES: C=C/C=C\[C@@H](OC=C)C(=O)OC